# Enthalpies of homolysis (calculated, gas phase, 298.15 K, ±1.9 kJ/mol)

## C1CC2NCSC2O1

bond: radicals formed, enthalpy of homolysis (kJ/mol)
C-H: [CH]1COC2SCNC12 + [H], 414
C-H: C1C[C]2NCSC2O1 + [H], 404
C-H: C1CC2NCS[C]2O1 + [H], 400
N-H: C1CC2[N]CSC2O1 + [H], 400
C-H: [CH]1CC2NCSC2O1 + [H], 397
C-H: [CH]1NC2CCOC2S1 + [H], 384

## N#Cc1ccon1

C-C: [C]#N + [c]1ccon1, 556
C-H: N#Cc1[c]con1 + [H], 515
C-H: N#Cc1c[c]on1 + [H], 502

## C#CC(Cl)CCC=O

C-H: [C]#CC(Cl)CCC=O + [H], 559
C-C: [C]#C + O=CCC[CH]Cl, 501
C-H: C#CC(Cl)[CH]CC=O + [H], 416
C-H: C#CC(Cl)C[CH]C=O + [H], 385
C-H: C#CC(Cl)CC[C]=O + [H], 377
C-H: C#C[C](Cl)CCC=O + [H], 363
C-C: C#CC(Cl)C[CH2] + [CH]=O, 353
C-C: C#CC([CH2])Cl + [CH2]C=O, 352
C-C: C#C[CH]Cl + [CH2]CC=O, 328
C-Cl: C#C[CH]CCC=O + [Cl], 299

## C=C(C)C1OC1C

C-H: [CH]=C(C)C1OC1C + [H], 473
C-C: C=[C]C + CC1[CH]O1, 439
C-H: C=C(C)C1O[C]1C + [H], 428
C-C: C=[C]C1OC1C + [CH3], 420
C-H: [CH2]C1OC1C(=C)C + [H], 415
C-C: C=C(C)C1[CH]O1 + [CH3], 409
C-H: C=C(C)[C]1OC1C + [H], 395
C-H: [CH2]C(=C)C1OC1C + [H], 369

## C#CC(C)(C)CCO

C-H: [C]#CC(C)(C)CCO + [H], 557
C-C: [C]#C + C[C](C)CCO, 513
O-H: C#CC(C)(C)CC[O] + [H], 440
C-H: C#CC([CH2])(C)CCO + [H], 432
C-H: C#CC(C)(C)[CH]CO + [H], 419
C-H: C#CC(C)(C)C[CH]O + [H], 400
C-O: C#CC(C)(C)C[CH2] + [OH], 393
C-C: C#CC([CH2])(C)C + [CH2]O, 368
C-C: C#C[C](C)C + [CH2]CO, 320
C-C: C#C[C](C)CCO + [CH3], 316

## NC(=S)NOC(F)(F)F

C-F: NC(=S)NO[C](F)F + [F], 536
N-H: [NH]C(=S)NOC(F)(F)F + [H], 419
C-N: [NH2] + FC(F)(F)ON[C]=S, 394
N-H: NC(=S)[N]OC(F)(F)F + [H], 357
C-N: N[C]=S + [NH]OC(F)(F)F, 322
C-O: NC(=S)N[O] + F[C](F)F, 285
N-O: [NH]C(N)=S + [O]C(F)(F)F, 236

## C=C(C)CC(=O)C=[N+]=[N-]

C-H: [CH]=C(C)CC(=O)C=[N+]=[N-] + [H], 469
C-H: C=C(C)CC(=O)[C]=[N+]=[N-] + [H], 436
C-C: C=[C]CC(=O)C=[N+]=[N-] + [CH3], 422
C-C: C=[C]C + [CH2]C(=O)C=[N+]=[N-], 388
C-H: [CH2]C(=C)CC(=O)C=[N+]=[N-] + [H], 372
C-C: C=C(C)C[C]=O + [CH]=[N+]=[N-], 370
C-H: C=C(C)[CH]C(=O)C=[N+]=[N-] + [H], 352
C-C: [CH2]C(=C)C + [N-]=[N+]=C[C]=O, 292

## CC(C)(C)CC=CCl

C-H: CC(C)(C)CC=[C]Cl + [H], 456
C-H: CC(C)(C)C[C]=CCl + [H], 450
C-C: [CH2]C(C)(C)C + [CH]=CCl, 432
C-H: [CH2]C(C)(C)CC=CCl + [H], 429
C-Cl: [CH]=CCC(C)(C)C + [Cl], 402
C-C: [CH3] + C[C](C)CC=CCl, 367
C-H: CC(C)(C)[CH]C=CCl + [H], 358
C-C: C[C](C)C + [CH2]C=CCl, 299